Conformers, computed (gas phase, atoms numbered as in the SMILES, hydrogens last, ±0.1 kcal/mol)

CCC(=O)/C=C/[C@@H](O)c1ccc(F)cc1

conformer,shape,relative energy (kcal/mol)
1,C1-C2-C3-O4 0°; C2-C3-C5-C6 -178°; C5-C6-C7-O8 -3°; C6-C7-O8-H24 173°; C6-C7-C9-C10 111°,0.00
2,C1-C2-C3-O4 -1°; C2-C3-C5-C6 0°; C5-C6-C7-O8 122°; C6-C7-O8-H24 -56°; C6-C7-C9-C10 82°,0.43
3,C1-C2-C3-O4 -2°; C2-C3-C5-C6 -178°; C5-C6-C7-O8 124°; C6-C7-O8-H24 -52°; C6-C7-C9-C10 -95°,1.04
4,C1-C2-C3-O4 0°; C2-C3-C5-C6 3°; C5-C6-C7-O8 -5°; C6-C7-O8-H24 -57°; C6-C7-C9-C10 97°,1.09
5,C1-C2-C3-O4 96°; C2-C3-C5-C6 -4°; C5-C6-C7-O8 121°; C6-C7-O8-H24 -56°; C6-C7-C9-C10 80°,1.28

CCC(=O)/C=C\[C@@H](O)c1ccc(F)cc1

conformer,shape,relative energy (kcal/mol)
1,C1-C2-C3-O4 2°; C2-C3-C5-C6 159°; C5-C6-C7-O8 73°; C6-C7-O8-H24 -70°; C6-C7-C9-C10 -118°; hydrogen bond O8-H···O4 1.97 Å,0.00
2,C1-C2-C3-O4 4°; C2-C3-C5-C6 159°; C5-C6-C7-O8 73°; C6-C7-O8-H24 -70°; C6-C7-C9-C10 72°; hydrogen bond O8-H···O4 1.98 Å,0.04
3,C1-C2-C3-O4 -1°; C2-C3-C5-C6 -164°; C5-C6-C7-O8 142°; C6-C7-O8-H24 178°; C6-C7-C9-C10 -81°,0.73
4,C1-C2-C3-O4 -1°; C2-C3-C5-C6 -169°; C5-C6-C7-O8 145°; C6-C7-O8-H24 177°; C6-C7-C9-C10 104°,0.73
5,C1-C2-C3-O4 -4°; C2-C3-C5-C6 -162°; C5-C6-C7-O8 -55°; C6-C7-O8-H24 57°; C6-C7-C9-C10 58°; hydrogen bond O8-H···O4 1.80 Å,1.39